Computed molecules in contact (isolated molecules, best geometry found, against the relaxed molecules far apart, ±0.1 kcal/mol)

| pair | interaction energy (kcal/mol) |
| --- | --- |
| CC(C)(O)C#N with aniline (Nc1ccccc1) | -6.6 |